**Isomers (calculated, isolated molecules, 298.15 K)**

**C5H9NO3Si (±0.8 kJ/mol)**

isomer                             relative enthalpy (kJ/mol)
O=C(O)C[C@@H]1C(=O)N[C@@H]1[SiH3]  5.1
O=C(O)C[C@@H]1C(=O)N[C@H]1[SiH3]   0.0

**C4H11NOSi (±0.7 kJ/mol)**

isomer                      relative enthalpy (kJ/mol)
CN(C)[C@@H]1O[C@@H]1[SiH3]  0.0
CN(C)[C@@H]1O[C@H]1[SiH3]   0.5

**C16H18N2 (±1.2 kJ/mol)**

isomer                                relative enthalpy (kJ/mol)
C=C[C@@H](N/C=C\c1ccc(C#N)cc1)C1CCC1  1.9
C=C[C@@H](N/C=C/c1ccc(C#N)cc1)C1CCC1  0.0

**C11H10OS2 (±3 kJ/mol)**

isomer                        relative enthalpy (kJ/mol)
C[S@@](=O)c1ccc(-c2ccccc2)s1  45.4
C[S@@](=O)c1ccc(-c2cccs2)cc1  37.0
O=C(Cc1cccs1)Cc1cccs1         0.0

**C7H7BrO3 (±0.9 kJ/mol)**

isomer                    relative enthalpy (kJ/mol)
C=C/C=C(\OC(C)=O)C(=O)Br  0.0
C=C/C=C(/OC(C)=O)C(=O)Br  9.4

**C8H13F2N (±0.9 kJ/mol)**

isomer                      relative enthalpy (kJ/mol)
NC[C@@H]1CCC=C[C@H]1C(F)F   0.0
NC[C@@H]1CCC=C[C@@H]1C(F)F  2.7